Calculated heats of reaction (gas phase, 298.15 K, ±0.019 to 0.04 eV)

reaction	type	heat of reaction (eV)
C=CCC(O)(Cl)C#N + water, O -> C=CCC(O)(Cl)C(N)=O	addition of water to the C≡N bond	-1.164
C=CCC(O)(Cl)C#N -> C=CC=C(O)C#N + hydrogen chloride, Cl	loss of hydrogen chloride	0.240
C=CCC(O)(Cl)C#N + bromine, BrBr -> N#CC(O)(Cl)CC(Br)CBr	addition of bromine to the C=C bond	-1.134
C=CCC(O)(Cl)C#N + methane, C -> 1-butene, C=CCC + N#CC(O)Cl	exchange of groups with methane	0.383
C=CCC(O)(Cl)C#N + hydrogen bromide, Br -> CC(Br)CC(O)(Cl)C#N	addition of hydrogen bromide to the C=C bond	-0.733
C=CCC(O)(Cl)C#N + water, O -> CC(O)CC(O)(Cl)C#N	addition of water to the C=C bond	-0.654
C=CCC(O)(Cl)C#N -> C=CC=C(Cl)C#N + water, O	loss of water	0.247
C=CCC(O)(Cl)C#N + water, O -> N#CC(O)(Cl)CCCO	addition of water to the C=C bond	-0.398
NCNCCl + water, O -> NCNCO + hydrogen chloride, Cl	exchange of chlorine for hydroxyl	0.255
NCNCCl + chlorine, ClCl -> NCNC(Cl)Cl + hydrogen chloride, Cl	chlorination of a saturated carbon	-1.149
NCNCCl + chlorine, ClCl -> NC(Cl)NCCl + hydrogen chloride, Cl	chlorination of a saturated carbon	-1.516
C=C=CCc1ccccc1 + hydrogen bromide, Br -> BrCC=CCc1ccccc1	addition of hydrogen bromide to the C=C bond	-1.210
C=C=CCc1ccccc1 + bromine, BrBr -> BrCC(Br)=CCc1ccccc1	addition of bromine to the C=C bond	-1.695
C=C=CCc1ccccc1 + hydrogen chloride, Cl -> C=C(Cl)CCc1ccccc1	addition of hydrogen chloride to the C=C bond	-1.192
C=C=CCc1ccccc1 + hydrogen, [H][H] -> CC=CCc1ccccc1	hydrogenation of the C=C bond	-1.797
C=C=CCc1ccccc1 + chlorine, ClCl -> C=C=CCc1ccccc1Cl + hydrogen chloride, Cl	chlorination of the aromatic ring	-1.298
C=C=CCc1ccccc1 + hydrogen, [H][H] -> C=CCCc1ccccc1	hydrogenation of the C=C bond	-1.702
C=C=CCc1ccccc1 + chlorine, ClCl -> C=C=CC(Cl)c1ccccc1 + hydrogen chloride, Cl	chlorination of a saturated carbon	-1.245
C=C=CCc1ccccc1 + hydrogen chloride, Cl -> CC(Cl)=CCc1ccccc1	addition of hydrogen chloride to the C=C bond	-1.265
NC(CS)CC(=O)O + methane, C -> CCC(N)CS + formic acid, O=CO	exchange of groups with methane	0.483
NC(CS)CC(=O)O + methylamine, CN -> CNC(=O)CC(N)CS + water, O	condensation of the acid with methylamine	-0.299
NC(CS)CC(=O)O + chlorine, ClCl -> NC(CS)C(Cl)C(=O)O + hydrogen chloride, Cl	chlorination of a saturated carbon	-1.145
NC(CS)CC(=O)O + methanol, CO -> COC(=O)CC(N)CS + water, O	esterification with methanol	-0.215
NC(CS)CC(=O)O + methane, C -> acetic acid, CC(=O)O + CC(N)CS	exchange of groups with methane	0.135
NC(CS)CC(=O)O -> CC(N)CS + carbon dioxide, O=C=O	loss of carbon dioxide	-0.259
NC(CS)CC(=O)O + chlorine, ClCl -> NC(Cl)(CS)CC(=O)O + hydrogen chloride, Cl	chlorination of a saturated carbon	-1.474
FC(F)c1ncon1 + chlorine, ClCl -> FC(F)c1noc(Cl)n1 + hydrogen chloride, Cl	chlorination of the aromatic ring	-1.068
FC(F)c1ncon1 + nitric acid, O[N+](=O)[O-] -> O=[N+]([O-])c1nc(C(F)F)no1 + water, O	nitration of the aromatic ring with nitric acid	-0.581
FC(F)c1ncon1 + chlorine, ClCl -> FC(F)(Cl)c1ncon1 + hydrogen chloride, Cl	chlorination of a saturated carbon	-1.156
O=CC(O)C(O)Oc1ccccc1 + nitric acid, O[N+](=O)[O-] -> O=CC(O)C(O)Oc1ccc([N+](=O)[O-])cc1 + water, O	nitration of the aromatic ring with nitric acid	-1.224
O=CC(O)C(O)Oc1ccccc1 + nitric acid, O[N+](=O)[O-] -> O=CC(O)C(O)Oc1ccccc1[N+](=O)[O-] + water, O	nitration of the aromatic ring with nitric acid	-1.127
O=CC(O)C(O)Oc1ccccc1 -> O=CC=C(O)Oc1ccccc1 + water, O	loss of water	-0.231
O=CC(O)C(O)Oc1ccccc1 + water, O -> OC(O)C(O)C(O)Oc1ccccc1	hydration of the carbonyl group	-0.346
O=CC(O)C(O)Oc1ccccc1 + chlorine, ClCl -> O=CC(O)C(O)Oc1ccccc1Cl + hydrogen chloride, Cl	chlorination of the aromatic ring	-1.211
O=CC(O)C(O)Oc1ccccc1 -> O=CC(O)=COc1ccccc1 + water, O	loss of water	0.411
O=CC(O)C(O)Oc1ccccc1 + methanol, CO -> COC(O)C(O)C(O)Oc1ccccc1	addition of methanol to the carbonyl group	-0.527
O=CC(O)C(O)Oc1ccccc1 + chlorine, ClCl -> O=CC(O)C(O)Oc1ccc(Cl)cc1 + hydrogen chloride, Cl	chlorination of the aromatic ring	-1.256
CS(=O)c1cccc(P(C)(C)=O)c1 + nitric acid, O[N+](=O)[O-] -> CS(=O)c1cccc(P(C)(C)=O)c1[N+](=O)[O-] + water, O	nitration of the aromatic ring with nitric acid	-1.035
CS(=O)c1cccc(P(C)(C)=O)c1 + chlorine, ClCl -> CS(=O)c1ccc(Cl)c(P(C)(C)=O)c1 + hydrogen chloride, Cl	chlorination of the aromatic ring	-1.229
CS(=O)c1cccc(P(C)(C)=O)c1 + chlorine, ClCl -> CP(C)(=O)c1cccc(S(=O)CCl)c1 + hydrogen chloride, Cl	chlorination of a saturated carbon	-1.065
CS(=O)c1cccc(P(C)(C)=O)c1 + chlorine, ClCl -> CS(=O)c1cc(Cl)cc(P(C)(C)=O)c1 + hydrogen chloride, Cl	chlorination of the aromatic ring	-1.234
CS(=O)c1cccc(P(C)(C)=O)c1 + chlorine, ClCl -> CS(=O)c1cccc(P(C)(=O)CCl)c1 + hydrogen chloride, Cl	chlorination of a saturated carbon	-1.037
CS(=O)c1cccc(P(C)(C)=O)c1 + nitric acid, O[N+](=O)[O-] -> CS(=O)c1cc(P(C)(C)=O)ccc1[N+](=O)[O-] + water, O	nitration of the aromatic ring with nitric acid	-1.201
CC(C)C1CC(S(C)(=O)=O)OC1=O + chlorine, ClCl -> CC(C)C1CC(S(=O)(=O)CCl)OC1=O + hydrogen chloride, Cl	chlorination of a saturated carbon	-0.949
CC(C)C1CC(S(C)(=O)=O)OC1=O + methane, C -> CC1CC(S(C)(=O)=O)OC1=O + propane, CCC	exchange of groups with methane	0.188
CC(C)C1CC(S(C)(=O)=O)OC1=O + methane, C -> ethane, CC + CCC1CC(S(C)(=O)=O)OC1=O	exchange of groups with methane	0.176
CC(C)C1CC(S(C)(=O)=O)OC1=O + chlorine, ClCl -> CC(C)C1CC(Cl)(S(C)(=O)=O)OC1=O + hydrogen chloride, Cl	chlorination of a saturated carbon	-1.188
NC(=O)c1nocc1F + water, O -> ammonia, N + O=C(O)c1nocc1F	hydrolysis of the C(=O)-N bond	0.241
NC(=O)c1nocc1F + chlorine, ClCl -> NC(=O)c1noc(Cl)c1F + hydrogen chloride, Cl	chlorination of the aromatic ring	-1.065
NC(=O)c1nocc1F + nitric acid, O[N+](=O)[O-] -> NC(=O)c1noc([N+](=O)[O-])c1F + water, O	nitration of the aromatic ring with nitric acid	-0.743
COC(=O)C1C=CCOO1 + methane, C -> CC1C=CCOO1 + methyl formate, COC=O	exchange of groups with methane	0.145
COC(=O)C1C=CCOO1 + chlorine, ClCl -> O=C(OCCl)C1C=CCOO1 + hydrogen chloride, Cl	chlorination of a saturated carbon	-1.216
COC(=O)C1C=CCOO1 + hydrogen, [H][H] -> COC(=O)C1CCCOO1	hydrogenation of the C=C bond	-1.342
COC(=O)C1C=CCOO1 + hydrogen bromide, Br -> COC(=O)C1CC(Br)COO1	addition of hydrogen bromide to the C=C bond	-0.772
COC(=O)C1C=CCOO1 + water, O -> methanol, CO + O=C(O)C1C=CCOO1	hydrolysis of the C(=O)-O bond	0.174
COC(=O)C1C=CCOO1 + hydrogen chloride, Cl -> COC(=O)C1OOCCC1Cl	addition of hydrogen chloride to the C=C bond	-0.701
COC(=O)C1C=CCOO1 + water, O -> COC(=O)C1OOCCC1O	addition of water to the C=C bond	-0.536
COC(=O)C1C=CCOO1 + hydrogen bromide, Br -> COC(=O)C1OOCCC1Br	addition of hydrogen bromide to the C=C bond	-0.767
CC(=O)NCC(N)CN + chlorine, ClCl -> CC(=O)NC(Cl)C(N)CN + hydrogen chloride, Cl	chlorination of a saturated carbon	-1.408
CC(=O)NCC(N)CN + methane, C -> CC(N)CN + N-methylacetamide, CNC(C)=O	exchange of groups with methane	0.307
CC(=O)NCC(N)CN + water, O -> acetic acid, CC(=O)O + NCC(N)CN	hydrolysis of the C(=O)-N bond	0.362
CC(=O)NCC(N)CN + chlorine, ClCl -> CC(=O)NCC(N)C(N)Cl + hydrogen chloride, Cl	chlorination of a saturated carbon	-1.508
CN(C)C(C)(C)CS + chlorine, ClCl -> CN(C)C(C)(C)C(S)Cl + hydrogen chloride, Cl	chlorination of a saturated carbon	-1.118
CN(C)C(C)(C)CS + chlorine, ClCl -> CN(CCl)C(C)(C)CS + hydrogen chloride, Cl	chlorination of a saturated carbon	-1.429
CN(C)C(C)(C)CS + methane, C -> CC(C)N(C)C + CCS	exchange of groups with methane	0.202
CN(C)C(C)(C)CS + methane, C -> ethane, CC + CC(CS)N(C)C	exchange of groups with methane	0.142